Computed forces (±0.2 kcal/mol/Å), one bond to hydrogen stretched or pressed. Atoms in the order of the SMILES, hydrogens last

molecule,bond,relaxed length (Å),length (Å),"force on H, away from its neighbour (kcal/mol/Å)",energy above the relaxed shape (kcal/mol)
O=Cc1cccc(CCl)c1,C4–H12,1.082,1.299,-95.7,12.7
CC(C)[C@@H]1C(=O)NC(=O)[C@H]1[S@@](C)=O,C3–H18,1.089,1.003,85.6,3.4